# Geometry of CN(C)CC#CCN, C6H12N2, computed (isolated molecules, Å, at the energy minimum)

20
CN(C)CC#CCN
H 0.8607 2.1129 0.4588
H -1.5296 0.7043 -0.9106
C -1.0366 1.6077 -1.2955
C 0.6950 0.3611 -2.3729
C -0.2184 -2.1604 1.8611
N -0.7951 -1.8909 3.1772
H -1.2366 2.4291 -0.6086
H -0.9643 -2.6817 1.2622
H 0.2922 -0.6052 -2.0392
H -0.1170 -1.3977 3.7436
C 0.2476 -0.9755 1.1260
H 0.2667 0.5975 -3.3454
H 0.6130 -2.8523 1.9905
C 0.6258 0.0283 0.5685
H 2.1279 1.1900 -0.3332
C 1.0519 1.2373 -0.1628
H 1.7740 0.2655 -2.4864
H -1.4714 1.8542 -2.2626
N 0.3976 1.4404 -1.4478
H -1.5835 -1.2647 3.0774

Rotational constants (GHz): 4.399, 0.830, 0.812